Reaction enthalpies from bond strengths (calculated, gas phase, 298.15 K, bond dissociation enthalpies in kcal/mol, from a machine-learned potential, ±0.5 kcal/mol)

O=[N+]([O-])C1CCC(CF)CC1 + S → O=[N+]([O-])C1CCC(S)CC1 + CF: ΔH 6.6 kcal/mol
  broken: C-C in O=[N+]([O-])C1CCC(CF)CC1 91.4, S-H in S 90.9
  formed: C-S in O=[N+]([O-])C1CCC(S)CC1 74.7, C-H in CF 101.0

O=[N+]([O-])C1CCC(O)CC1 + BrBr → O=[N+]([O-])C1CCC(O)C(Br)C1 + Br: ΔH -14.3 kcal/mol
  broken: C-H in O=[N+]([O-])C1CCC(O)CC1 100.0, Br-Br in BrBr 46.0
  formed: C-Br in O=[N+]([O-])C1CCC(O)C(Br)C1 73.1, H-Br in Br 87.2